Isomers of C10H18N6O3S (calculated, isolated molecules, 298.15 K, ±0.3 kcal/mol)

isomer,ΔH relative to the lowest isomer listed (kcal/mol)
NCc1nnc(O)cc1N[C@H]1CC[C@H](S(N)(=O)=O)NC1,3.6
NCc1nnc(O)cc1N[C@H]1CC[C@@H](S(N)(=O)=O)NC1,0.0